Conformers, computed (isolated molecules, atoms numbered as in the SMILES, hydrogens last, from a machine-learned potential, ±0.4 kJ/mol)

**CP(C)c1ccc(C(F)F)s1**

{"conformer": "1", "shape": "C1-P2-C4-C5 133°; C6-C7-C8-F9 -123°", "relative_energy_kj_per_mol": 0.0}
{"conformer": "2", "shape": "C1-P2-C4-C5 128°; C6-C7-C8-F9 8°", "relative_energy_kj_per_mol": 2.2}
{"conformer": "3", "shape": "C1-P2-C4-C5 135°; C6-C7-C8-F9 173°", "relative_energy_kj_per_mol": 3.8}
{"conformer": "4", "shape": "C1-P2-C4-C5 -51°; C6-C7-C8-F9 -120°", "relative_energy_kj_per_mol": 5.9}

**C#Cc1cccc(CC=O)c1**

{"conformer": "1", "shape": "C6-C7-C8-C9 -76°; C7-C8-C9-O10 126°", "relative_energy_kj_per_mol": 0.0}
{"conformer": "2", "shape": "C6-C7-C8-C9 -101°; C7-C8-C9-O10 -124°", "relative_energy_kj_per_mol": 0.6}
{"conformer": "3", "shape": "C6-C7-C8-C9 -82°; C7-C8-C9-O10 2°", "relative_energy_kj_per_mol": 3.1}